Conformers of C#CC/C=C\c1cccc([N+](=O)[O-])c1, calculated (gas phase, atoms numbered as in the SMILES, hydrogens last, ±0.004 eV)

| conformer | shape | energy above the lowest (eV) |
| --- | --- | --- |
| 1 | C2-C3-C4-C5 102°; C4-C5-C6-C7 -40°; C9-C10-N11-O12 1° | 0.000 |
| 2 | C2-C3-C4-C5 100°; C4-C5-C6-C7 142°; C9-C10-N11-O12 -1° | 0.010 |
| 3 | C2-C3-C4-C5 -140°; C4-C5-C6-C7 141°; C9-C10-N11-O12 -178° | 0.026 |